## Computed isomers (gas phase, 298.15 K)

### C4H8O2SSi (±1.5 kJ/mol)

isomer: enthalpy above the lowest of these (kJ/mol)
- CC(=O)OCC([SiH3])=S: 30
- O=CCSC(=O)C[SiH3]: 0

### C13H10N4OS (±3 kJ/mol)

- C#C[C@H]1SC[C@@H]1C(=O)Nc1nncc2ccncc12: 285
- O=C(NCc1nnsn1)c1ccc2ccccc2c1: 0
- COc1cc(/C=C/c2cnns2)cc2ccnnc12: 260

### C4H3N (±1 kJ/mol)

- CC#CC#N: 0
- C#C[C@H]1C=N1: 196
- [C-]#[N+]CC#C: 129
- N#CC1=CC1: 100
- C#CCC#N (cyanomethylacetylene): 29
- C=C=CC#N: 12
- N#CC1C=C1: 93

### C3H2ClNS2 (±1.4 kJ/mol)

- Sc1csc(Cl)n1: 5
- Sc1nc(Cl)cs1: 0

### C3H7P (±0.6 kJ/mol)

- C/C=C/P: 0
- C/C=C\P: 3

### C8H12O (±0.8 kJ/mol)

- C=COC/C=C/C1CC1: 0
- C=COC/C=C\C1CC1: 1

### C6H11NO (±0.8 kJ/mol)

- C=CCC/C(C)=N/O: 0
- C=CCC/C(C)=N\O: 1

### C7H7F (±0.8 kJ/mol)

- C=C(C#CC)/C=C\F: 11
- C=C(C#CC)/C=C/F: 0